**Isomers, calculated (isolated molecules, 298.15 K, ±0.2 kcal/mol)**

C10H10O3:

isomer	enthalpy above the lowest of these (kcal/mol)
C#CCC(=O)/C(=C/C=C)C(=O)OC	0.0
C#CCC(=O)/C(=C\C=C)C(=O)OC	0.0

C8H11NO3:

isomer	enthalpy above the lowest of these (kcal/mol)
CC(=O)O/C=C\[C@H]1C[C@@H]1C(N)=O	0.0
CC(=O)O/C=C/[C@H]1C[C@@H]1C(N)=O	0.6
CC(=O)O/C=C\[C@H]1C[C@H]1C(N)=O	0.9
CC(=O)O/C=C/[C@H]1C[C@H]1C(N)=O	1.2

C12H15N3O2S2:

isomer	enthalpy above the lowest of these (kcal/mol)
O=S(=O)([C@H]1CS1)[C@@H]1c2nncnc2[C@H]2CCCC[C@H]21	0.0
O=S(=O)([C@H]1CS1)[C@H]1c2nncnc2[C@@H]2CCCC[C@H]21	3.2
O=S(=O)([C@H]1CS1)[C@H]1c2nncnc2[C@H]2CCCC[C@H]12	4.0
O=S(=O)([C@H]1CS1)[C@H]1c2nncnc2[C@H]2CCCC[C@@H]12	4.5

C6H6N2:

isomer	enthalpy above the lowest of these (kcal/mol)
C=Cc1cnccn1	0.0
N#CCn1cccc1	0.2
C#CC/C=N/CC#N	43.9

C7H12N2O:

isomer	enthalpy above the lowest of these (kcal/mol)
C=C(C)C/C(=N\C)C(N)=O	0.0
C=C(C)C/C(=N/C)C(N)=O	5.0

C14H22N2O2S:

isomer	enthalpy above the lowest of these (kcal/mol)
CCc1cccc(NS(=O)(=O)[C@H]2CCC[C@@H](N)C2)c1	0.0
CCc1cccc(NS(=O)(=O)[C@H]2CCC[C@H](N)C2)c1	0.9

C11H20N2O:

isomer	enthalpy above the lowest of these (kcal/mol)
C1C[C@]23CCNC[C@H]2CC[C@H]3OCN1	0.0
C1C[C@]23CCNC[C@H]2CC[C@@H]3OCN1	3.6
C1C[C@]23CCNC[C@@H]2CC[C@@H]3OCN1	6.3
C1C[C@]23CCNC[C@@H]2CC[C@H]3OCN1	17.9

C14H14O:

isomer	enthalpy above the lowest of these (kcal/mol)
C#CC/C(=C\Oc1ccccc1)C1CC1	0.0
C#CC/C(=C/Oc1ccccc1)C1CC1	0.6